Enthalpies of homolysis of CC(=O)OC=[O+][O-] (calculated, gas phase, 298.15 K, some bonds left out, ±0.4 kcal/mol):

| bond | radicals formed | enthalpy of homolysis (kcal/mol) |
| --- | --- | --- |
| C-O | C[C]=O (acetyl radical) + [O]C=[O+][O-] | 37.4 |
| C-H | CC(=O)O[C]=[O+][O-] + [H] (hydrogen atom) | 100.4 |